A distorted molecule: calculated positions (nm) and forces (kJ/mol/nm, ±9); atoms in the order of the SMILES, hydrogens last

**C#C[C@H]1O[C@@H]1CC(=O)O**

Energy above the relaxed shape: 202.8 kJ/mol

Positions:
C1 0.0758 0.2796 -0.2218
C2 0.0159 0.1949 -0.1557
C3 -0.0627 0.1099 -0.0794
O4 -0.1555 0.0066 -0.1490
C5 -0.0235 -0.0260 -0.0664
C6 -0.0620 -0.1173 0.0556
C7 0.0594 -0.1226 0.1452
O8 0.1870 -0.0821 0.1262
O9 0.0293 -0.1875 0.2632
H10 0.1268 0.3616 -0.2759
H11 -0.1239 0.1558 0.0157
H12 0.0551 -0.0605 -0.1350
H13 -0.1402 -0.0777 0.1228
H14 -0.1065 -0.2202 0.0299
H15 0.1182 -0.2009 0.3171

Forces:
C1 -368 -295 519
C2 1472 3043 -2306
C3 -3773 -308 3030
O4 3236 1041 1531
C5 -2614 -2746 -486
C6 615 573 -519
C7 6260 -168 1139
O8 -7035 -1787 423
O9 2438 280 188
H10 -605 -1240 682
H11 1684 -847 -2432
H12 -312 -2 627
H13 153 442 -657
H14 1255 1350 39
H15 -2403 663 -1779

Bond to hydrogen, length, relaxed length, force on H away from its neighbour:
C1–H10 0.1107 0.1062 -1531
C3–H11 0.1221 0.1084 -3058
C5–H12 0.1099 0.1083 -614
C6–H13 0.1105 0.1089 -350
C6–H14 0.1150 0.1091 -1702
O9–H15 0.1048 0.0966 -3037